Distorted molecules, calculated positions (Å) and forces (eV/Å, ±0.009). Atoms in the order of the SMILES, hydrogens last

C=CCC/C(CN)=N\C

Energy above the relaxed shape: 0.828 eV

atom x y z Fx Fy Fz
C1 2.149 1.608 2.177 -1.486 -0.284 -4.419
C2 1.967 1.729 0.789 0.908 0.363 3.528
C3 1.041 0.988 -0.109 0.719 -1.683 1.900
C4 0.206 -0.090 0.664 -0.907 1.929 -0.136
C5 -0.684 -0.837 -0.317 1.867 0.469 1.771
C6 -0.134 -2.165 -0.689 0.542 0.192 -4.072
N7 -0.835 -2.897 -1.806 2.540 1.367 -0.855
N8 -1.721 -0.385 -0.814 -1.959 -0.760 -1.443
C9 -2.324 0.844 -0.468 0.505 1.603 0.877
H10 2.781 2.264 2.685 0.987 0.753 0.610
H11 1.563 0.918 2.722 -0.379 -0.594 0.616
H12 2.603 2.484 0.355 0.003 0.150 -0.440
H13 1.633 0.479 -0.829 0.706 -0.570 -0.815
H14 0.473 1.665 -0.682 -1.173 0.798 -0.416
H15 0.813 -0.802 1.192 0.587 -0.076 0.166
H16 -0.356 0.515 1.428 0.218 -0.950 -0.599
H17 0.908 -2.025 -1.077 -0.613 0.082 0.524
H18 -0.034 -2.777 0.148 -0.092 -1.168 1.429
H19 -1.760 -2.936 -1.548 -2.657 -0.285 0.642
H20 -0.870 -2.315 -2.698 0.374 -0.763 1.827
H21 -3.354 0.640 -0.127 0.391 0.277 -0.315
H22 -1.780 1.429 0.358 -0.778 -0.637 -1.043
H23 -2.328 1.469 -1.387 -0.305 -0.213 0.664

O=C(CC1CCC1)c1ccccc1

Energy above the relaxed shape: 0.498 eV

atom x y z Fx Fy Fz
O1 -0.167 -0.558 1.781 0.037 -0.502 1.670
C2 -0.291 -0.530 0.593 0.537 2.835 -1.346
C3 -0.239 0.842 -0.135 -0.426 -0.704 0.313
C4 0.009 1.998 0.788 -1.031 0.191 0.842
C5 0.219 3.404 0.179 -2.689 0.913 1.402
C6 1.257 3.717 1.272 -0.448 -1.866 -1.145
C7 1.366 2.167 1.451 1.374 0.369 -0.347
C8 -0.459 -1.692 -0.233 -0.316 -3.808 0.427
C9 -0.447 -2.987 0.431 0.041 2.206 0.424
C10 -0.649 -4.139 -0.273 0.508 -0.944 0.434
C11 -0.801 -4.112 -1.661 -0.566 -1.523 0.067
C12 -0.832 -2.913 -2.297 0.101 1.144 -1.623
C13 -0.653 -1.710 -1.594 0.164 0.804 -0.680
H14 -1.207 0.932 -0.648 0.217 0.212 -0.054
H15 0.541 0.829 -0.885 0.168 -0.188 -0.383
H16 -0.802 2.009 1.571 0.788 0.170 -0.712
H17 -0.720 4.039 0.163 1.109 -0.540 -0.114
H18 0.608 3.368 -0.793 0.756 -0.097 -1.358
H19 0.802 4.113 2.128 -0.569 0.865 1.111
H20 2.101 4.273 0.953 0.874 0.452 -0.022
H21 1.532 1.813 2.449 -0.071 -0.345 0.445
H22 2.175 1.781 0.806 -0.319 0.016 0.181
H23 -0.276 -2.947 1.519 -0.167 -0.308 -0.691
H24 -0.592 -5.086 0.265 -0.161 0.209 -0.264
H25 -0.960 -5.055 -2.229 0.232 0.819 0.515
H26 -0.955 -2.887 -3.399 0.063 0.084 0.901
H27 -0.608 -0.758 -2.131 -0.208 -0.465 0.003